**Conformers (calculated, gas phase, atoms numbered as in the SMILES, hydrogens last, ±0.1 kcal/mol)**

C=C[C@@H](C=O)C[C@H](C=C)CC(C)=O

conformer: shape | ΔE (kcal/mol)
1: C1-C2-C3-C4 109°; C2-C3-C4-O5 112°; C2-C3-C6-C7 172°; C3-C6-C7-C8 -63°; C6-C7-C8-C9 115° | 0.00
2: C1-C2-C3-C4 117°; C2-C3-C4-O5 -122°; C2-C3-C6-C7 177°; C3-C6-C7-C8 -69°; C6-C7-C8-C9 112° | 0.15
3: C1-C2-C3-C4 107°; C2-C3-C4-O5 112°; C2-C3-C6-C7 165°; C3-C6-C7-C8 -69°; C6-C7-C8-C9 -13° | 0.67
4: C1-C2-C3-C4 18°; C2-C3-C4-O5 -113°; C2-C3-C6-C7 174°; C3-C6-C7-C8 -70°; C6-C7-C8-C9 112° | 0.80
5: C1-C2-C3-C4 107°; C2-C3-C4-O5 118°; C2-C3-C6-C7 55°; C3-C6-C7-C8 -173°; C6-C7-C8-C9 -117° | 1.10

C=C[C@@H](C=O)C[C@@H](C=C)CCl

1: C1-C2-C3-C4 107°; C2-C3-C4-O5 124°; C2-C3-C6-C7 65°; C3-C6-C7-C8 65°; C6-C7-C8-C9 -121° | 0.00
2: C1-C2-C3-C4 108°; C2-C3-C4-O5 121°; C2-C3-C6-C7 64°; C3-C6-C7-C8 63°; C6-C7-C8-C9 -119° | 0.36
3: C1-C2-C3-C4 106°; C2-C3-C4-O5 101°; C2-C3-C6-C7 156°; C3-C6-C7-C8 59°; C6-C7-C8-C9 -122° | 0.93
4: C1-C2-C3-C4 107°; C2-C3-C4-O5 126°; C2-C3-C6-C7 65°; C3-C6-C7-C8 69°; C6-C7-C8-C9 17° | 1.06
5: C1-C2-C3-C4 -26°; C2-C3-C4-O5 116°; C2-C3-C6-C7 173°; C3-C6-C7-C8 -175°; C6-C7-C8-C9 -114° | 1.44

C=C[C@@H](C=O)C[C@@H](C=C)COC

1: C1-C2-C3-C4 107°; C2-C3-C4-O5 122°; C2-C3-C6-C7 64°; C3-C6-C7-C8 62°; C6-C7-C8-C9 -118° | 0.00
2: C1-C2-C3-C4 110°; C2-C3-C4-O5 92°; C2-C3-C6-C7 160°; C3-C6-C7-C8 -71°; C6-C7-C8-C9 128° | 0.02
3: C1-C2-C3-C4 106°; C2-C3-C4-O5 125°; C2-C3-C6-C7 65°; C3-C6-C7-C8 69°; C6-C7-C8-C9 16° | 0.34
4: C1-C2-C3-C4 110°; C2-C3-C4-O5 101°; C2-C3-C6-C7 -175°; C3-C6-C7-C8 -168°; C6-C7-C8-C9 -117° | 0.54
5: C1-C2-C3-C4 111°; C2-C3-C4-O5 109°; C2-C3-C6-C7 178°; C3-C6-C7-C8 -178°; C6-C7-C8-C9 116° | 1.29

C=C[C@@H](C=O)C[C@@H](C=C)NC(C)=O

1: C1-C2-C3-C4 110°; C2-C3-C4-O5 97°; C2-C3-C6-C7 177°; C3-C6-C7-C8 174°; C6-C7-C8-C9 135° | 0.00
2: C1-C2-C3-C4 99°; C2-C3-C4-O5 122°; C2-C3-C6-C7 86°; C3-C6-C7-C8 176°; C6-C7-C8-C9 135° | 0.71
3: C1-C2-C3-C4 -24°; C2-C3-C4-O5 131°; C2-C3-C6-C7 -44°; C3-C6-C7-C8 179°; C6-C7-C8-C9 -2°; hydrogen bond N10-H···O5 2.15 Å | 1.61
4: C1-C2-C3-C4 115°; C2-C3-C4-O5 -117°; C2-C3-C6-C7 165°; C3-C6-C7-C8 -70°; C6-C7-C8-C9 -9° | 1.77
5: C1-C2-C3-C4 112°; C2-C3-C4-O5 -131°; C2-C3-C6-C7 60°; C3-C6-C7-C8 67°; C6-C7-C8-C9 -120° | 1.92

C=C[C@@H](C=O)C[C@@H](C=C)OC

1: C1-C2-C3-C4 108°; C2-C3-C4-O5 111°; C2-C3-C6-C7 175°; C3-C6-C7-C8 -177°; C6-C7-C8-C9 -115° | 0.00
2: C1-C2-C3-C4 120°; C2-C3-C4-O5 69°; C2-C3-C6-C7 168°; C3-C6-C7-C8 -68°; C6-C7-C8-C9 125° | 0.91
3: C1-C2-C3-C4 120°; C2-C3-C4-O5 -136°; C2-C3-C6-C7 173°; C3-C6-C7-C8 174°; C6-C7-C8-C9 110° | 1.62
4: C1-C2-C3-C4 106°; C2-C3-C4-O5 101°; C2-C3-C6-C7 156°; C3-C6-C7-C8 59°; C6-C7-C8-C9 -119° | 1.66
5: C1-C2-C3-C4 101°; C2-C3-C4-O5 124°; C2-C3-C6-C7 59°; C3-C6-C7-C8 162°; C6-C7-C8-C9 110° | 1.95

C=C[C@@H](C=O)C[C@@H](C=C)OC(C)=O

1: C1-C2-C3-C4 111°; C2-C3-C4-O5 97°; C2-C3-C6-C7 178°; C3-C6-C7-C8 178°; C6-C7-C8-C9 -115° | 0.00
2: C1-C2-C3-C4 98°; C2-C3-C4-O5 123°; C2-C3-C6-C7 83°; C3-C6-C7-C8 178°; C6-C7-C8-C9 121° | 0.43
3: C1-C2-C3-C4 98°; C2-C3-C4-O5 123°; C2-C3-C6-C7 82°; C3-C6-C7-C8 -180°; C6-C7-C8-C9 -117° | 0.53
4: C1-C2-C3-C4 -118°; C2-C3-C4-O5 110°; C2-C3-C6-C7 174°; C3-C6-C7-C8 174°; C6-C7-C8-C9 119° | 0.94
5: C1-C2-C3-C4 107°; C2-C3-C4-O5 103°; C2-C3-C6-C7 156°; C3-C6-C7-C8 60°; C6-C7-C8-C9 -118° | 1.54